# Calculated electron affinities of radicals (isolated molecules, 298.15 K, ±0.5 kcal/mol)

radical: anion, electron affinity (kcal/mol)
N[C](S)C(=O)NCF: N[C-](S)C(=O)NCF, 35.9
NC([S])C(=O)NCF: NC([S-])C(=O)NCF, 67.2
NC(S)C(=O)[N]CF: NC(S)C(=O)[N-]CF, 80.7
N[CH]C(=O)NCB(O)O: N[CH-]C(=O)NCB(O)O, 31.3
NCC(=O)[N]CB(O)O: NCC(=O)[N-]CB(O)O, 71.7
NCC(=O)NCB([O])O: NCC(=O)NCB([O-])O, 84.7
[NH]CC(=O)NCC1CC1: [NH-]CC(=O)NCC1CC1, 34.3
N[CH]C(=O)NCC1CC1: N[CH-]C(=O)NCC1CC1, 20.1
NCC(=O)[N]CC1CC1: NCC(=O)[N-]CC1CC1, 66.4
N[CH]C(=O)NCCCO: N[CH-]C(=O)NCCCO, 32.7
NCC(=O)[N]CCCO: NCC(=O)[N-]CCCO, 74.5
N[CH]C(=O)NCCCl: N[CH-]C(=O)NCCCl, 25.2
NCC(=O)[N]CCCl: NCC(=O)[N-]CCCl, 73.4
NCC[N]C(=O)C(N)N: NCC[N-]C(=O)C(N)N, 70.7
NCCNC(=O)[C](N)N: NCCNC(=O)[C-](N)N, 19.4
[NH]C(N)C(=O)NCCN: [NH-]C(N)C(=O)NCCN, 41.6